Conformers (computed, gas phase, atoms numbered as in the SMILES, hydrogens last, from a machine-learned potential, ±0.1 kcal/mol)

**C=C[C@@H]([SiH3])N/C=C/C(F)F**

{"conformer": "1", "shape": "C1-C2-C3-Si4 -112°; C2-C3-N5-C6 73°; C3-N5-C6-C7 7°; C6-C7-C8-F9 -120°", "delta_e_kcal_per_mol": 0.00}
{"conformer": "2", "shape": "C1-C2-C3-Si4 -116°; C2-C3-N5-C6 71°; C3-N5-C6-C7 -158°; C6-C7-C8-F9 121°", "delta_e_kcal_per_mol": 0.86}
{"conformer": "3", "shape": "C1-C2-C3-Si4 -112°; C2-C3-N5-C6 72°; C3-N5-C6-C7 9°; C6-C7-C8-F9 122°", "delta_e_kcal_per_mol": 1.00}
{"conformer": "4", "shape": "C1-C2-C3-Si4 -122°; C2-C3-N5-C6 158°; C3-N5-C6-C7 -12°; C6-C7-C8-F9 -123°", "delta_e_kcal_per_mol": 1.24}
{"conformer": "5", "shape": "C1-C2-C3-Si4 97°; C2-C3-N5-C6 65°; C3-N5-C6-C7 11°; C6-C7-C8-F9 122°", "delta_e_kcal_per_mol": 1.76}

**C=C[C@@H]([SiH3])N/C=C\C(F)F**

{"conformer": "1", "shape": "C1-C2-C3-Si4 -114°; C2-C3-N5-C6 72°; C3-N5-C6-C7 -162°; C6-C7-C8-F9 163°", "delta_e_kcal_per_mol": 0.00}
{"conformer": "2", "shape": "C1-C2-C3-Si4 -114°; C2-C3-N5-C6 72°; C3-N5-C6-C7 -158°; C6-C7-C8-F9 143°", "delta_e_kcal_per_mol": 0.12}
{"conformer": "3", "shape": "C1-C2-C3-Si4 107°; C2-C3-N5-C6 66°; C3-N5-C6-C7 -160°; C6-C7-C8-F9 24°", "delta_e_kcal_per_mol": 1.30}
{"conformer": "4", "shape": "C1-C2-C3-Si4 107°; C2-C3-N5-C6 64°; C3-N5-C6-C7 -160°; C6-C7-C8-F9 130°", "delta_e_kcal_per_mol": 1.57}
{"conformer": "5", "shape": "C1-C2-C3-Si4 -116°; C2-C3-N5-C6 71°; C3-N5-C6-C7 -159°; C6-C7-C8-F9 -118°", "delta_e_kcal_per_mol": 1.58}

**C=C[C@@H]([SiH3])N/C=C\F**

{"conformer": "1", "shape": "C1-C2-C3-Si4 -112°; C2-C3-N5-C6 68°; C3-N5-C6-C7 -148°", "delta_e_kcal_per_mol": 0.00}
{"conformer": "2", "shape": "C1-C2-C3-Si4 106°; C2-C3-N5-C6 64°; C3-N5-C6-C7 146°", "delta_e_kcal_per_mol": 0.38}
{"conformer": "3", "shape": "C1-C2-C3-Si4 100°; C2-C3-N5-C6 -69°; C3-N5-C6-C7 143°", "delta_e_kcal_per_mol": 1.78}
{"conformer": "4", "shape": "C1-C2-C3-Si4 -110°; C2-C3-N5-C6 67°; C3-N5-C6-C7 22°", "delta_e_kcal_per_mol": 1.90}

18
C=C[C@@H]([SiH3])N/C=C\F conformer 1, 0.00 kcal/mol
C 0.246 1.433 1.458
C -0.246 0.197 1.546
C -0.449 -0.736 0.386
Si -2.291 -1.023 0.057
N 0.158 -0.325 -0.872
C 1.546 -0.310 -0.947
C 2.255 0.538 -1.686
F 1.620 1.523 -2.368
H 0.339 2.055 2.335
H 0.580 1.847 0.516
H -0.560 -0.183 2.513
H -0.034 -1.716 0.647
H -2.997 -1.262 1.331
H -2.826 0.195 -0.585
H -2.471 -2.181 -0.836
H -0.260 0.502 -1.273
H 2.068 -1.081 -0.400
H 3.322 0.528 -1.822

18
C=C[C@@H]([SiH3])N/C=C\F conformer 2, 0.38 kcal/mol
C -2.103 1.496 -0.120
C -1.438 0.383 0.193
C 0.028 0.331 0.493
Si 0.243 0.078 2.355
N 0.660 -0.784 -0.214
C 0.649 -0.730 -1.606
C 1.621 -1.193 -2.387
F 2.744 -1.708 -1.832
H -1.593 2.445 -0.218
H -3.172 1.485 -0.276
H -1.964 -0.562 0.276
H 0.474 1.299 0.225
H -0.614 -1.034 2.805
H -0.132 1.321 3.053
H 1.658 -0.250 2.634
H 1.572 -1.025 0.145
H -0.239 -0.324 -2.066
H 1.607 -1.229 -3.462

18
C=C[C@@H]([SiH3])N/C=C\F conformer 3, 1.78 kcal/mol
C -2.082 -1.721 0.349
C -1.188 -0.733 0.399
C -0.127 -0.495 -0.637
Si -0.661 0.897 -1.808
N 1.209 -0.288 -0.074
C 1.448 0.881 0.640
C 2.219 0.967 1.721
F 2.773 -0.152 2.244
H -2.078 -2.440 -0.460
H -2.840 -1.833 1.110
H -1.210 -0.025 1.222
H -0.065 -1.377 -1.280
H -1.069 2.098 -1.050
H -1.819 0.402 -2.573
H 0.443 1.251 -2.721
H 1.536 -1.100 0.431
H 1.023 1.795 0.250
H 2.487 1.872 2.237

18
C=C[C@@H]([SiH3])N/C=C\F conformer 4, 1.90 kcal/mol
C 1.424 -1.413 0.590
C 0.108 -1.359 0.387
C -0.690 -0.105 0.172
Si -1.806 0.236 1.660
N 0.087 1.103 -0.069
C 0.851 1.259 -1.220
C 0.744 0.658 -2.405
F -0.165 -0.306 -2.671
H 1.920 -2.356 0.760
H 2.038 -0.523 0.570
H -0.469 -2.277 0.397
H -1.352 -0.258 -0.682
H -2.439 -1.017 2.114
H -0.951 0.775 2.739
H -2.846 1.222 1.314
H 0.567 1.437 0.751
H 1.611 2.025 -1.160
H 1.369 0.900 -3.247